Isomers, computed (gas phase, 298.15 K)

C11H12F2O (±0.6 kcal/mol):

| isomer | relative enthalpy (kcal/mol) |
| --- | --- |
| FC(F)[C@@H]1C=CCC[C@H]1c1ccco1 | 0.0 |
| FC(F)[C@@H]1CCC=C[C@H]1c1ccco1 | 0.1 |

C4H7O4P (±0.4 kcal/mol):

| isomer | relative enthalpy (kcal/mol) |
| --- | --- |
| C=C/C=C\OP(=O)(O)O | 0.0 |
| CC#CCOP(=O)(O)O | 14.4 |
| C#CCO[P@@](=O)(O)OC | 31.5 |
| CC(=O)O[P@@H]CC(=O)O | 35.7 |

C8H12ClNO (±0.2 kcal/mol):

| isomer | relative enthalpy (kcal/mol) |
| --- | --- |
| O=C(CCCl)/N=C/C1CCC1 | 0.0 |
| O=C(CCCl)/N=C\C1CCC1 | 0.6 |

C8H15BN4O3 (±0.3 kcal/mol):

| isomer | relative enthalpy (kcal/mol) |
| --- | --- |
| OC[C@@H](C[C@H](B(O)O)c1nn[nH]n1)C1CC1 | 0.0 |
| OC[C@@H](C[C@@H](B(O)O)c1nn[nH]n1)C1CC1 | 0.9 |